Calculated positions (Å) and forces (kJ/mol/Å, ±0.9), distorted molecules. Atoms in the order of the SMILES, hydrogens last

CC(=O)N/C=C/C=C/C=C\CC(=O)O

Energy above the relaxed shape: 547.0 kJ/mol

Positions:
C1 -5.787 -1.283 -0.146
C2 -4.622 -0.467 -0.647
O3 -4.876 0.210 -1.756
N4 -3.434 -0.578 -0.285
C5 -2.345 -0.124 -0.703
C6 -1.068 -0.267 -0.340
C7 0.181 0.455 -0.827
C8 1.468 0.262 -0.409
C9 2.684 0.845 -1.076
C10 3.861 0.895 -0.627
C11 4.217 -0.112 0.531
C12 4.115 0.521 1.924
O13 3.101 0.121 2.780
O14 4.820 1.612 2.072
H15 -5.658 -1.433 0.930
H16 -5.559 -2.303 -0.514
H17 -6.579 -0.794 -0.267
H18 -3.179 -1.258 0.589
H19 -2.448 0.400 -1.594
H20 -0.737 -0.946 0.632
H21 0.054 1.177 -1.568
H22 1.533 -0.492 0.541
H23 2.132 1.491 -1.846
H24 4.656 1.508 -1.258
H25 5.307 -0.457 0.481
H26 3.658 -1.064 0.412
H27 4.450 2.034 2.811

Forces:
C1 830.8 -387.4 284.0
C2 -682.5 281.1 -762.1
O3 80.9 -162.8 372.6
N4 144.3 -679.8 938.7
C5 615.8 340.0 -397.5
C6 332.1 -133.3 377.4
C7 -49.8 -140.4 72.5
C8 -42.9 -282.6 236.4
C9 -845.9 139.9 -137.8
C10 611.0 -19.7 64.7
C11 228.9 -7.5 -10.3
C12 -702.0 -293.2 210.3
O13 588.6 237.8 -408.2
O14 78.0 -83.7 -107.4
H15 -10.1 7.8 26.8
H16 -111.3 57.0 -43.1
H17 -640.1 307.3 -177.8
H18 -151.5 184.9 -223.5
H19 -34.8 134.5 -143.6
H20 -119.8 146.6 -222.7
H21 -44.7 98.3 -140.5
H22 25.9 175.3 -225.1
H23 204.9 -53.8 33.0
H24 -138.1 -140.8 182.8
H25 -114.6 65.8 -34.3
H26 2.8 99.4 48.1
H27 -55.6 108.6 186.5

C=C[C@H](CC(=O)O)C[C@@H](C=C)NC(C)=O

Energy above the relaxed shape: 247.6 kJ/mol

Positions:
C1 -1.595 0.598 1.839
C2 -1.546 1.150 0.781
C3 -0.143 1.187 0.256
C4 0.353 2.635 0.139
C5 0.292 3.373 1.445
O6 -0.315 4.390 1.652
O7 1.019 2.759 2.404
C8 -0.038 0.512 -1.112
C9 -0.481 -0.954 -1.106
C10 -0.304 -1.577 -2.461
C11 -1.327 -1.940 -3.231
N12 0.198 -1.730 -0.069
C13 1.543 -1.898 -0.008
C14 2.036 -2.789 1.107
O15 2.309 -1.376 -0.802
H16 -2.929 0.613 2.280
H17 -1.168 0.139 2.588
H18 -2.302 1.622 0.159
H19 0.507 0.662 0.960
H20 -0.247 3.194 -0.578
H21 1.388 2.629 -0.205
H22 0.915 3.294 3.200
H23 0.989 0.573 -1.469
H24 -0.673 1.040 -1.830
H25 -1.540 -0.989 -0.845
H26 0.718 -1.700 -2.794
H27 -1.171 -2.366 -4.211
H28 -2.351 -1.815 -2.902
H29 -0.371 -2.211 0.602
H30 1.275 -2.998 1.857
H31 2.890 -2.308 1.578
H32 2.376 -3.727 0.675

Forces:
C1 -1036.1 -235.6 791.4
C2 310.5 413.4 -882.9
C3 61.0 54.2 -127.6
C4 7.6 -1.5 -3.4
C5 1.7 0.4 -6.9
O6 -2.8 1.8 1.9
O7 1.0 -1.5 5.5
C8 7.5 5.2 1.3
C9 0.4 2.9 -1.8
C10 -1.7 -0.3 2.8
C11 -0.8 0.1 -1.5
N12 0.2 1.1 0.8
C13 2.4 0.7 -1.1
C14 -1.1 4.0 2.4
O15 -2.1 -1.7 1.9
H16 337.0 -19.0 -85.9
H17 324.4 -197.6 273.8
H18 -14.3 -21.2 43.9
H19 -2.6 3.9 -5.6
H20 0.0 -0.3 0.1
H21 2.0 2.8 0.0
H22 1.0 -0.3 -1.2
H23 2.6 -1.9 -4.8
H24 1.4 -1.0 1.0
H25 -0.5 -2.1 -0.7
H26 1.2 -0.1 -0.5
H27 0.0 -0.2 -0.7
H28 -0.2 -0.4 0.4
H29 -0.4 -2.4 -0.2
H30 1.2 -0.4 -0.8
H31 -1.0 -0.8 -0.1
H32 0.9 -2.4 -1.3